Calculated dissociation curves of C1=C([C@@H]2CO2)C1 and Clc1ccccc1 (chlorobenzene), C···Cl (gas phase, molecules kept rigid in the shapes that they have in contact, zero with the same shapes far apart, machine-learned potential, ±0.1 kcal/mol)

distance (Å): energy (kcal/mol)
- 3.49: -2.6
- 3.69: -4.1
- 3.89: -4.5
- 4.09: -4.3
- 4.29: -3.9
- 4.59: -3.1
- 4.89: -2.4
- 5.39: -1.6
- 5.89: -1.0
- 6.89: -0.4
- 7.89: -0.2
- 9.89: -0.1